## Computed enthalpies of isomers (isolated molecules, 298.15 K)

### C5H10O4 (±0.4 kcal/mol)

| isomer | ΔH relative to the lowest isomer listed (kcal/mol) |
| --- | --- |
| C[C@@H](O)[C@H](O)CC(=O)O | 0.0 |
| CC(=O)O[C@@H](O)[C@@H](C)O | 2.5 |
| CC(=O)OC[C@@H](O)CO | 11.3 |
| COC(=O)[C@@H](O)[C@@H](C)O | 12.5 |
| COC(C)(OC)C(=O)O | 21.9 |
| O=C(CO)C[C@@H](O)CO | 24.2 |
| O=CC[C@@H](O)[C@H](O)CO | 25.7 |
| CO[C@@H](O)CC(=O)CO | 26.8 |

### C7H6N2S (±0.2 kcal/mol)

| isomer | ΔH relative to the lowest isomer listed (kcal/mol) |
| --- | --- |
| N#C/C=N\Cc1cccs1 | 0.0 |
| N#C/C=N/Cc1cccs1 | 0.5 |